Tautomers, computed (isolated molecules, 298.15 K, machine-learned potential, ±1.5 kJ/mol):

| tautomer A | tautomer B | ΔH (A to B) (kJ/mol) | ΔG (A to B) (kJ/mol) |
| --- | --- | --- | --- |
| CSCC(C)C(=O)O | CSCC(C)=C(O)O | 87.4 | 87.8 |